# Electron affinities of radicals (calculated, isolated molecules, 298.15 K, from a machine-learned potential, ±0.02 eV)

radical: anion, electron affinity (eV)
CC(=O)Oc1cc(CO)cc(C[NH])n1: CC(=O)Oc1cc(CO)cc(C[NH-])n1, 1.381
[CH2]C(=O)NCN=CCC(C)(C)C: [CH2-]C(=O)NCN=CCC(C)(C)C, 1.879
C#CCCC(=O)CC(O)[CH]C#N: C#CCCC(=O)CC(O)[CH-]C#N, 1.885
[CH2]C(=O)NCC(=S)OC(F)(F)F: [CH2-]C(=O)NCC(=S)OC(F)(F)F, 1.923
[CH2]C(=O)OC(C)=Cc1ccc(F)cc1: [CH2-]C(=O)OC(C)=Cc1ccc(F)cc1, 2.372
[CH2]C(=O)Oc1cc(CO)cc(CN)n1: [CH2-]C(=O)Oc1cc(CO)cc(CN)n1, 2.466
CC(=O)Oc1cc(C[O])cc(CN)n1: CC(=O)Oc1cc(C[O-])cc(CN)n1, 2.581
C#CC[CH]C(=O)CC(O)CC#N: C#CC[CH-]C(=O)CC(O)CC#N, 2.766
C#CCCC(=O)[CH]C(O)CC#N: C#CCCC(=O)[CH-]C(O)CC#N, 2.871
CC(=O)[N]CN=CCC(C)(C)C: CC(=O)[N-]CN=CCC(C)(C)C, 2.909
C#CCCC(=O)CC([O])CC#N: C#CCCC(=O)CC([O-])CC#N, 2.935
CC(=O)[N]CC(=S)OC(F)(F)F: CC(=O)[N-]CC(=S)OC(F)(F)F, 3.231
COC(=O)c1cc(C#N)oc1[S]: COC(=O)c1cc(C#N)oc1[S-], 3.336
[C]#CCCC(=O)CC(O)CC#N: [C-]#CCCC(=O)CC(O)CC#N, 3.701
[O]P(=O)(O)OCC1CCC1: O=P([O-])(O)OCC1CCC1, 4.354
N#Cc1ccc(P([O])(=O)O)o1: N#Cc1ccc(P(=O)([O-])O)o1, 4.917